Calculated proton affinities (isolated molecules, 298.15 K, ±0.02 eV)

Cn1nnc(CN)n1:

ion formed: atom; proton affinity (eV)
Cn1n[nH+]c(CN)n1: N; 9.474
Cn1nnc(C[NH3+])n1: N; 9.464
Cn1nnc(CN)[nH+]1: N; 8.859
Cn1nc(CN)n[nH+]1: N; 8.528

O=Cc1cnc(C=O)nc1:

O=Cc1cnc(C=O)[nH+]c1: N; 9.007
O=Cc1cnc(C=[OH+])nc1: O; 8.326
O=Cc1ncc(C=[OH+])cn1: O; 7.908

CC(=O)C1COC(C(N)=O)C1:

CC(=O)C1COC(C(N)=[OH+])C1: O; 9.638